Computed positions (Å) and forces (eV/Å, ±0.009), a distorted molecule. Atoms in the order of the SMILES, hydrogens last

O/C=C/[C@H]1C[C@H]1c1ccc(Cl)cc1:

Energy above the relaxed shape: 2.25 eV

atom x y z Fx Fy Fz
O1 -2.15 2.47 -2.41 0.06 0.09 -0.01
C2 -2.37 1.72 -1.29 0.04 -0.05 -0.09
C3 -1.67 0.66 -0.90 -0.82 0.15 -0.62
C4 -1.98 -0.09 0.33 -1.15 1.43 -2.66
C5 -1.76 -1.58 0.39 -1.03 -2.35 -2.94
C6 -0.81 -0.68 0.86 -1.29 0.87 11.28
C7 0.55 -0.47 0.80 2.80 0.12 -2.15
C8 1.35 -1.53 0.39 0.55 -0.10 0.01
C9 2.69 -1.34 0.05 0.05 -0.04 0.18
C10 3.23 -0.07 0.12 0.03 -0.03 -0.03
Cl11 4.89 0.18 -0.31 0.00 0.01 -0.01
C12 2.46 1.01 0.53 -0.08 -0.11 0.16
C13 1.13 0.81 0.87 0.08 0.19 0.08
H14 -1.39 2.11 -2.88 -0.03 0.00 0.00
H15 -3.21 2.10 -0.73 -0.01 0.00 0.00
H16 -0.83 0.32 -1.50 0.00 0.00 0.02
H17 -2.84 0.28 0.88 0.42 0.10 0.40
H18 -1.33 -2.03 -0.49 -0.80 -0.30 -0.64
H19 -2.48 -2.19 0.92 0.47 0.01 0.44
H20 -1.06 -0.63 2.25 0.80 -0.05 -3.27
H21 0.92 -2.52 0.33 -0.03 0.03 -0.09
H22 3.30 -2.17 -0.27 0.00 -0.01 -0.01
H23 2.90 2.00 0.58 -0.01 0.02 0.02
H24 0.52 1.64 1.17 -0.04 0.03 -0.07